**Conformers of CC(C)[C@H]1CC[C@@H]([C@H]2CO2)C1=O (computed, isolated molecules, atoms numbered as in the SMILES, hydrogens last, machine-learned potential, ±0.4 kJ/mol)**

conformer	shape	ΔE (kJ/mol)
1	C1-C2-C4-C5 66°; C6-C7-C8-C9 -43°	0.00
2	C1-C2-C4-C5 65°; C6-C7-C8-C9 -153°	2.67
3	C1-C2-C4-C5 163°; C6-C7-C8-C9 -43°	3.26
4	C1-C2-C4-C5 -54°; C6-C7-C8-C9 -149°	3.32